Geometry, calculated (gas phase, Å, at the energy minimum)

**CC(C)[C@@H]1CCC(=O)[C@H](N(C)C)C1, C11H21NO**

34
CC(C)[C@@H]1CCC(=O)[C@H](N(C)C)C1
C 1.5685 -2.6549 1.3977
C 1.6402 -2.0432 0.0027
C 2.9122 -1.2121 -0.1394
C 0.3578 -1.2670 -0.3390
C 0.2493 -0.9598 -1.8308
C -1.0823 -0.2850 -2.1680
C -1.3090 0.9351 -1.3019
O -1.5657 2.0234 -1.7693
C -1.1693 0.6796 0.2002
N -1.4254 1.7979 1.0840
C -0.5195 2.9294 0.9488
C -2.8143 2.2262 1.0563
C 0.1958 0.0276 0.4569
H 2.4413 -3.2786 1.5905
H 0.6787 -3.2743 1.5133
H 1.5432 -1.8817 2.1664
H 1.6973 -2.8672 -0.7164
H 2.9546 -0.4303 0.6198
H 2.9904 -0.7388 -1.1173
H 3.7902 -1.8439 -0.0067
H -0.4829 -1.9240 -0.0797
H 1.0668 -0.2983 -2.1287
H 0.3534 -1.8774 -2.4125
H -1.8991 -0.9869 -1.9733
H -1.1359 0.0213 -3.2108
H -1.9259 -0.0802 0.4354
H -0.6215 3.4552 -0.0053
H -0.7309 3.6296 1.7562
H 0.5112 2.6014 1.0633
H -2.9775 2.9404 1.8625
H -3.1054 2.6961 0.1107
H -3.4599 1.3658 1.2338
H 0.2821 -0.1448 1.5299
H 0.9915 0.7192 0.1710

Rotational constants (GHz): 1.256, 0.499, 0.425

**CC(C)[C@@H]1CCC(=O)[C@@H]([N+](=O)[O-])C1, C9H15NO3**

28
CC(C)[C@@H]1CCC(=O)[C@@H]([N+](=O)[O-])C1
C -0.9133 -2.2814 0.9772
C -1.3786 -0.8366 0.8211
C -2.7208 -0.7923 0.0986
C -0.3428 0.0723 0.1406
C 0.0769 -0.3894 -1.2557
C 1.0220 0.6213 -1.9202
C 2.2046 0.8912 -1.0292
O 3.3552 0.7216 -1.3552
C 1.8643 1.2643 0.4121
N 1.2632 2.6501 0.4473
O 0.6701 2.9811 1.4586
O 1.4397 3.3597 -0.5317
C 0.8984 0.2554 1.0143
H -1.6531 -2.8532 1.5366
H -0.7953 -2.7633 0.0063
H 0.0329 -2.3582 1.5118
H -1.5299 -0.4230 1.8232
H -3.4788 -1.3275 0.6696
H -2.6583 -1.2644 -0.8825
H -3.0638 0.2332 -0.0394
H -0.8191 1.0554 0.0356
H 0.5795 -1.3573 -1.1866
H -0.7955 -0.5258 -1.8938
H 0.4932 1.5634 -2.0786
H 1.3917 0.2667 -2.8793
H 2.7871 1.3525 0.9820
H 1.4416 -0.6887 1.0966
H 0.6288 0.5731 2.0203

Rotational constants (GHz): 1.215, 0.567, 0.480

**CC(C)[C@@H]1CCC(=O)[C@H]([N+](=O)[O-])C1, C9H15NO3**

28
CC(C)[C@@H]1CCC(=O)[C@H]([N+](=O)[O-])C1
C -1.2349 1.8762 -1.7672
C -0.6365 1.7744 -0.3679
C 0.7191 2.4730 -0.3245
C -0.5941 0.3177 0.1214
C -0.3248 0.2183 1.6217
C -0.3957 -1.2302 2.1162
C 0.5235 -2.1134 1.3130
O 1.3715 -2.8257 1.7870
C 0.3054 -1.9913 -0.1939
N 1.2887 -2.8754 -0.8887
O 0.9290 -4.0194 -1.1129
O 2.3803 -2.4064 -1.1609
C 0.4220 -0.5392 -0.6360
H -2.2041 1.3798 -1.8218
H -1.3748 2.9196 -2.0478
H -0.5800 1.4244 -2.5131
H -1.3085 2.3018 0.3168
H 0.6052 3.5231 -0.5915
H 1.1769 2.4317 0.6629
H 1.4128 2.0291 -1.0392
H -1.5921 -0.1011 -0.0614
H -1.0473 0.8236 2.1709
H 0.6659 0.6205 1.8448
H -0.1246 -1.3228 3.1651
H -1.4154 -1.6054 1.9884
H -0.6728 -2.4042 -0.4382
H 0.2695 -0.4820 -1.7135
H 1.4357 -0.1967 -0.4297

Rotational constants (GHz): 1.259, 0.526, 0.434

**CC(C)[C@@H]1CCC(=O)[C@H](c2ccccc2)C1, C15H20O**

36
CC(C)[C@@H]1CCC(=O)[C@H](c2ccccc2)C1
C -1.9663 -2.7610 -0.0776
C -1.9747 -1.7823 -1.2482
C -3.2155 -0.8976 -1.1825
C -0.6921 -0.9424 -1.3596
C 0.5219 -1.7804 -1.7518
C 1.7485 -0.8953 -1.9883
C 2.0351 -0.0530 -0.7663
O 3.1075 -0.0720 -0.2062
C 0.8506 0.7822 -0.2908
C 1.1231 1.6091 0.9340
C 1.5806 1.0241 2.1162
C 1.7751 1.7944 3.2552
C 1.5157 3.1618 3.2317
C 1.0635 3.7539 2.0597
C 0.8709 2.9788 0.9200
C -0.3700 -0.1417 -0.0997
H -2.8618 -3.3816 -0.1031
H -1.1029 -3.4249 -0.1003
H -1.9632 -2.2318 0.8760
H -2.0343 -2.3680 -2.1717
H -3.2375 -0.1848 -2.0075
H -4.1223 -1.5001 -1.2324
H -3.2489 -0.3349 -0.2490
H -0.8624 -0.2222 -2.1712
H 0.3065 -2.3592 -2.6519
H 0.7490 -2.4963 -0.9576
H 2.6380 -1.4773 -2.2197
H 1.5454 -0.2229 -2.8271
H 0.6130 1.4584 -1.1203
H 1.8005 -0.0340 2.1414
H 2.1352 1.3283 4.1617
H 1.6688 3.7592 4.1191
H 0.8618 4.8155 2.0284
H 0.5195 3.4444 0.0074
H -0.1620 -0.8227 0.7301
H -1.2162 0.4762 0.2021

Rotational constants (GHz): 0.856, 0.319, 0.272